Computed reaction energies (gas phase, 298.15 K, from a machine-learned potential, ±0.7 kcal/mol)

reaction: type; heat of reaction (kcal/mol); ΔG (kcal/mol)
FC(F)c1nccnn1 + nitric acid (O[N+](=O)[O-]) → O=[N+]([O-])c1cnnc(C(F)F)n1 + water (O): nitration of the aromatic ring with nitric acid; -22.5; -21.2
CCC(C)CN(C)C + methane (C) → ethane (CC) + CC(C)CN(C)C: exchange of groups with methane; 2.0; 1.3
C=C=CCc1ccc(F)cc1 + methane (C) → allene (C=C=C) + CCc1ccc(F)cc1: exchange of groups with methane; 3.8; 2.6
Cc1ccc(COB(O)O)cc1 + chlorine (ClCl) → Cc1ccc(C(Cl)OB(O)O)cc1 + hydrogen chloride (Cl): chlorination of a saturated carbon; -31.7; -31.3
N#Cc1c[nH]nn1 + methane (C) → hydrogen cyanide (C#N) + Cc1c[nH]nn1: exchange of groups with methane; 4.3; 3.2
CC1CN(C(F)(F)F)CCO1 + chlorine (ClCl) → CC1(Cl)CN(C(F)(F)F)CCO1 + hydrogen chloride (Cl): chlorination of a saturated carbon; -33.0; -32.1
O=CN1CCOCC1 + chlorine (ClCl) → O=CN1CCOCC1Cl + hydrogen chloride (Cl): chlorination of a saturated carbon; -30.8; -30.2
c1ccc(-c2ccc(-c3ccccc3)cc2)cc1 + chlorine (ClCl) → Clc1ccccc1-c1ccc(-c2ccccc2)cc1 + hydrogen chloride (Cl): chlorination of the aromatic ring; -27.6; -27.4